# Calculated conformers (gas phase, atoms numbered as in the SMILES, hydrogens last, from a machine-learned potential, ±0.004 eV)

## C#C[C@H]1CC[C@@H](C(C)(C)C)[C@H](Br)C1

| conformer | shape | relative energy (eV) |
| --- | --- | --- |
| 1 | C5-C6-C7-C8 -35°; C2 on C3 axial; C7 on C6 equatorial; Br12 on C11 equatorial | 0.000 |
| 2 | C5-C6-C7-C8 -159°; C2 on C3 equatorial; C7 on C6 axial; Br12 on C11 axial | 0.012 |
| 3 | C5-C6-C7-C8 71° | 0.045 |
| 4 | C5-C6-C7-C8 -68° | 0.180 |
| 5 | C5-C6-C7-C8 53° | 0.184 |

## C#C[C@H]1CC[C@@H](C(C)(C)C)[C@@H](Br)C1

| conformer | shape | relative energy (eV) |
| --- | --- | --- |
| 1 | C5-C6-C7-C8 51° | 0.000 |
| 2 | C5-C6-C7-C8 -146°; C2 on C3 equatorial; C7 on C6 axial; Br12 on C11 equatorial | 0.002 |

## CP(C)c1c(OC[C@H](O)NO)cc(S(C)(=O)=O)nc1CO

| conformer | shape | relative energy (eV) |
| --- | --- | --- |
| 1 | C1-P2-C4-C5 -52°; C4-C5-O6-C7 177°; C5-O6-C7-C8 -178°; O6-C7-C8-O9 -169°; C7-C8-O9-H31 -177°; hydrogen bond O21-H···N18 1.96 Å | 0.000 |
| 2 | C1-P2-C4-C5 -46°; C4-C5-O6-C7 -176°; C5-O6-C7-C8 -173°; O6-C7-C8-O9 60°; C7-C8-O9-H31 -51°; hydrogen bond O21-H···N18 1.96 Å | 0.068 |
| 3 | C1-P2-C4-C5 -55°; C4-C5-O6-C7 177°; C5-O6-C7-C8 179°; O6-C7-C8-O9 178°; C7-C8-O9-H31 -177° | 0.072 |
| 4 | C1-P2-C4-C5 49°; C4-C5-O6-C7 -179°; C5-O6-C7-C8 180°; O6-C7-C8-O9 -66°; C7-C8-O9-H31 -59° | 0.145 |
| 5 | C1-P2-C4-C5 51°; C4-C5-O6-C7 -177°; C5-O6-C7-C8 179°; O6-C7-C8-O9 -61°; C7-C8-O9-H31 -69° | 0.167 |

## N#C[C@H]1CC[C@@H](C(F)(F)F)C[C@H]1C(=O)N[C@H]1CCc2ncncc21

| conformer | shape | relative energy (eV) |
| --- | --- | --- |
| 1 | C5-C6-C7-F8 -178°; C11-C12-C13-O14 -142°; C12-C13-N15-C16 166°; C13-N15-C16-C17 -180°; C2 on C3 axial; C7 on C6 equatorial; C13 on C12 equatorial | 0.000 |
| 2 | C5-C6-C7-F8 -58°; C11-C12-C13-O14 -146°; C12-C13-N15-C16 174°; C13-N15-C16-C17 163°; C2 on C3 axial; C7 on C6 equatorial; C13 on C12 equatorial | 0.027 |
| 3 | C5-C6-C7-F8 62°; C11-C12-C13-O14 -172°; C12-C13-N15-C16 171°; C13-N15-C16-C17 81°; C2 on C3 axial; C7 on C6 equatorial; C13 on C12 equatorial | 0.028 |
| 4 | C5-C6-C7-F8 62°; C11-C12-C13-O14 -180°; C12-C13-N15-C16 175°; C13-N15-C16-C17 -62°; C2 on C3 axial; C7 on C6 equatorial; C13 on C12 equatorial | 0.086 |
| 5 | C5-C6-C7-F8 -58°; C11-C12-C13-O14 -138°; C12-C13-N15-C16 174°; C13-N15-C16-C17 -61°; C2 on C3 axial; C7 on C6 equatorial; C13 on C12 equatorial | 0.098 |